Conformers (computed, gas phase, atoms numbered as in the SMILES, hydrogens last, ±0.4 kJ/mol):

CP(C)C(=O)/C=C\[C@H](N)O

conformer,shape,relative energy (kJ/mol)
1,C1-P2-C4-O5 23°; P2-C4-C6-C7 159°; C6-C7-C8-N9 -163°; C7-C8-N9-H20 177°; C7-C8-O10-H22 -70°; hydrogen bond O10-H···O5 2.02 Å,0.00
2,C1-P2-C4-O5 -22°; P2-C4-C6-C7 165°; C6-C7-C8-N9 -169°; C7-C8-N9-H20 177°; C7-C8-O10-H22 -72°; hydrogen bond O10-H···O5 1.98 Å,2.90
3,C1-P2-C4-O5 -123°; P2-C4-C6-C7 -175°; C6-C7-C8-N9 77°; C7-C8-N9-H20 176°; C7-C8-O10-H22 62°; hydrogen bond O10-H···O5 1.85 Å,4.91
4,C1-P2-C4-O5 122°; P2-C4-C6-C7 -166°; C6-C7-C8-N9 -78°; C7-C8-N9-H20 -43°; C7-C8-O10-H22 168°,7.15

CP(C)C(=O)/C=C/[C@H](O)Br

conformer,shape,relative energy (kJ/mol)
1,C1-P2-C4-O5 11°; P2-C4-C6-C7 -18°; C6-C7-C8-O9 1°; C7-C8-O9-H20 177°,0.00
2,C1-P2-C4-O5 -20°; P2-C4-C6-C7 -168°; C6-C7-C8-O9 4°; C7-C8-O9-H20 178°,1.46
3,C1-P2-C4-O5 19°; P2-C4-C6-C7 175°; C6-C7-C8-O9 2°; C7-C8-O9-H20 179°,2.44
4,C1-P2-C4-O5 -109°; P2-C4-C6-C7 18°; C6-C7-C8-O9 4°; C7-C8-O9-H20 179°,3.22

CP(C)C(=O)/C=C/[C@H](O)C(C)(C)C

conformer,shape,relative energy (kJ/mol)
1,C1-P2-C4-O5 110°; P2-C4-C6-C7 -16°; C6-C7-C8-O9 10°; C7-C8-O9-H23 58°; C7-C8-C10-C11 -57°,0.00
2,C1-P2-C4-O5 112°; P2-C4-C6-C7 -13°; C6-C7-C8-O9 -122°; C7-C8-O9-H23 60°; C7-C8-C10-C11 -179°,1.18
3,C1-P2-C4-O5 7°; P2-C4-C6-C7 -14°; C6-C7-C8-O9 5°; C7-C8-O9-H23 169°; C7-C8-C10-C11 -59°,3.03
4,C1-P2-C4-O5 -23°; P2-C4-C6-C7 177°; C6-C7-C8-O9 -4°; C7-C8-O9-H23 -64°; C7-C8-C10-C11 -176°,6.04
5,C1-P2-C4-O5 -122°; P2-C4-C6-C7 -174°; C6-C7-C8-O9 -121°; C7-C8-O9-H23 -58°; C7-C8-C10-C11 63°,8.52

CP(C)C(=O)/C=C\[C@H](O)C(N)=O

conformer,shape,relative energy (kJ/mol)
1,C1-P2-C4-O5 126°; P2-C4-C6-C7 153°; C6-C7-C8-O9 -143°; C7-C8-O9-H22 -114°; C7-C8-C10-N11 -70°; hydrogen bond O9-H···O12 1.94 Å; hydrogen bond N11-H···O5 1.95 Å,0.00
2,C1-P2-C4-O5 -129°; P2-C4-C6-C7 151°; C6-C7-C8-O9 -144°; C7-C8-O9-H22 -113°; C7-C8-C10-N11 -71°; hydrogen bond O9-H···O12 1.94 Å; hydrogen bond N11-H···O5 1.94 Å,4.35
3,C1-P2-C4-O5 123°; P2-C4-C6-C7 -174°; C6-C7-C8-O9 -49°; C7-C8-O9-H22 67°; C7-C8-C10-N11 139°; hydrogen bond O9-H···O5 1.79 Å,12.36

CP(C)C(=O)/C=C/[C@H](O)[S@](C)=O

conformer,shape,relative energy (kJ/mol)
1,C1-P2-C4-O5 8°; P2-C4-C6-C7 -20°; C6-C7-C8-O9 1°; C7-C8-O9-H22 -84°; C7-C8-S10-C11 -164°; hydrogen bond O9-H···O12 1.97 Å,0.00
2,C1-P2-C4-O5 -125°; P2-C4-C6-C7 -172°; C6-C7-C8-O9 5°; C7-C8-O9-H22 -86°; C7-C8-S10-C11 -162°; hydrogen bond O9-H···O12 1.93 Å,0.09
3,C1-P2-C4-O5 114°; P2-C4-C6-C7 -15°; C6-C7-C8-O9 -139°; C7-C8-O9-H22 -160°; C7-C8-S10-C11 -87°; hydrogen bond O9-H···O12 2.07 Å,3.67
4,C1-P2-C4-O5 -126°; P2-C4-C6-C7 -176°; C6-C7-C8-O9 7°; C7-C8-O9-H22 -166°; C7-C8-S10-C11 -79°; hydrogen bond O9-H···O12 2.18 Å,4.75

CP(C)C(=O)/C=C\[C@H](O)[S@@](C)=O

conformer,shape,relative energy (kJ/mol)
1,C1-P2-C4-O5 142°; P2-C4-C6-C7 148°; C6-C7-C8-O9 52°; C7-C8-O9-H22 -41°; C7-C8-S10-C11 -64°; hydrogen bond O9-H···O5 1.73 Å,0.00
2,C1-P2-C4-O5 123°; P2-C4-C6-C7 164°; C6-C7-C8-O9 -158°; C7-C8-O9-H22 -157°; C7-C8-S10-C11 49°; hydrogen bond O9-H···O12 1.97 Å,0.00
3,C1-P2-C4-O5 -17°; P2-C4-C6-C7 168°; C6-C7-C8-O9 -162°; C7-C8-O9-H22 -160°; C7-C8-S10-C11 51°; hydrogen bond O9-H···O12 2.01 Å,1.93
4,C1-P2-C4-O5 -19°; P2-C4-C6-C7 165°; C6-C7-C8-O9 -160°; C7-C8-O9-H22 -159°; C7-C8-S10-C11 51°; hydrogen bond O9-H···O12 2.01 Å,2.01